# Conformers of N#CCS(=O)(=O)NCC=O (calculated, isolated molecules, atoms numbered as in the SMILES, hydrogens last, ±0.1 kcal/mol)

| conformer | shape | relative energy (kcal/mol) |
| --- | --- | --- |
| 1 | C2-C3-S4-O5 -48°; C3-S4-N7-C8 -67°; S4-N7-C8-C9 101°; N7-C8-C9-O10 4° | 0.00 |
| 2 | C2-C3-S4-O5 166°; C3-S4-N7-C8 -99°; S4-N7-C8-C9 -145°; N7-C8-C9-O10 3° | 0.03 |
| 3 | C2-C3-S4-O5 172°; C3-S4-N7-C8 108°; S4-N7-C8-C9 -76°; N7-C8-C9-O10 2° | 1.42 |